# Effects of one substituent (calculated, gas phase, 298.15 K, from a machine-learned potential, ±2 kJ/mol)

## Bond dissociation enthalpy

substituent	molecule	product	bond dissociation enthalpy (kJ/mol)
acetamido	CC(=O)NN1CCN(O)CC1	CC(=O)NN1C[CH]N(O)CC1 + [H]	402.9
vinyl	C=CN1CCN(O)CC1	C=CN1C[CH]N(O)CC1 + [H]	403.2
carboxy	O=C(O)N1CCN(O)CC1	O=C(O)N1C[CH]N(O)CC1 + [H]	403.8
methoxycarbonyl	COC(=O)N1CCN(O)CC1	COC(=O)N1C[CH]N(O)CC1 + [H]	404.6
chloro	ON1CCN(Cl)CC1	ON1[CH]CN(Cl)CC1 + [H]	405.9

## Deprotonation enthalpy

substituent	molecule	product	deprotonation enthalpy (kJ/mol)
formyl	O=CCOCc1ccccc1	O=C[CH-]OCc1ccccc1	1495.6
carboxy	O=C(O)COCc1ccccc1	O=C(O)[CH-]OCc1ccccc1	1524.8
methylsulfonyl	CS(=O)(=O)COCc1ccccc1	CS(=O)(=O)[CH-]OCc1ccccc1	1530.6
methoxycarbonyl	COC(=O)COCc1ccccc1	COC(=O)[CH-]OCc1ccccc1	1537.8
carbamoyl	NC(=O)COCc1ccccc1	NC(=O)[CH-]OCc1ccccc1	1562.4

## Proton affinity

substituent	molecule	product	proton affinity (kJ/mol)
4-chlorophenyl	C=CC(C#N)Cc1ccc(Cl)cc1	C=CC(C#[NH+])Cc1ccc(Cl)cc1	807.0
phenoxy	C=CC(C#N)COc1ccccc1	C=CC(C#[NH+])COc1ccccc1	807.8
hydroxymethyl	C=CC(C#N)CCO	C=CC(C#[NH+])CCO	811.9
allyl	C=CCCC(C#N)C=C	C=CCCC(C#[NH+])C=C	813.2
aminomethyl	C=CC(C#N)CCN	C=CC(C#[NH+])CCN	821.5